# Conformers (computed, gas phase, atoms numbered as in the SMILES, hydrogens last, ±0.1 kcal/mol)

## C[C@@H]1[C@H](F)CCO[C@H]1C=O

| conformer | shape | relative energy (kcal/mol) |
| --- | --- | --- |
| 1 | O7-C8-C9-O10 -158°; C1 on C2 equatorial; F4 on C3 axial; C9 on C8 equatorial | 0.00 |
| 2 | O7-C8-C9-O10 14°; C1 on C2 equatorial; F4 on C3 axial; C9 on C8 equatorial | 2.57 |
| 3 | O7-C8-C9-O10 135° | 5.16 |
| 4 | O7-C8-C9-O10 152° | 6.26 |
| 5 | O7-C8-C9-O10 157° | 6.61 |

## C[C@H]1[C@H](C=O)OCC[C@@H]1F

| conformer | shape | relative energy (kcal/mol) |
| --- | --- | --- |
| 1 | C2-C3-C4-O5 84°; C1 on C2 equatorial; C4 on C3 equatorial; F10 on C9 equatorial | 0.00 |
| 2 | C2-C3-C4-O5 50°; C1 on C2 axial; C4 on C3 axial; F10 on C9 axial | 1.71 |
| 3 | C2-C3-C4-O5 -135°; C1 on C2 axial; C4 on C3 axial; F10 on C9 axial | 2.08 |
| 4 | C2-C3-C4-O5 -112°; C1 on C2 equatorial; C4 on C3 equatorial; F10 on C9 equatorial | 2.84 |
| 5 | C2-C3-C4-O5 15° | 5.27 |

## C=CC[C@@H](O)CC(F)(F)F

| conformer | shape | relative energy (kcal/mol) |
| --- | --- | --- |
| 1 | C1-C2-C3-C4 -107°; C2-C3-C4-O5 61°; C3-C4-O5-H17 -44°; C3-C4-C6-C7 69°; C4-C6-C7-F8 -70° | 0.00 |
| 2 | C1-C2-C3-C4 121°; C2-C3-C4-O5 62°; C3-C4-O5-H17 -178°; C3-C4-C6-C7 167°; C4-C6-C7-F8 -62° | 0.38 |
| 3 | C1-C2-C3-C4 100°; C2-C3-C4-O5 -64°; C3-C4-O5-H17 45°; C3-C4-C6-C7 62°; C4-C6-C7-F8 169° | 0.54 |
| 4 | C1-C2-C3-C4 15°; C2-C3-C4-O5 63°; C3-C4-O5-H17 -45°; C3-C4-C6-C7 73°; C4-C6-C7-F8 172° | 1.44 |
| 5 | C1-C2-C3-C4 110°; C2-C3-C4-O5 -67°; C3-C4-O5-H17 -177°; C3-C4-C6-C7 163°; C4-C6-C7-F8 176° | 1.63 |

## FC(F)(F)O[C@@H]1CCCCO1

| conformer | shape | relative energy (kcal/mol) |
| --- | --- | --- |
| 1 | F1-C2-O5-C6 -66°; C2-O5-C6-C7 -161°; O5 on C6 axial | 0.00 |
| 2 | F1-C2-O5-C6 -178°; C2-O5-C6-C7 -153°; O5 on C6 axial | 0.06 |
| 3 | F1-C2-O5-C6 66°; C2-O5-C6-C7 -146°; O5 on C6 equatorial | 1.97 |
| 4 | F1-C2-O5-C6 57°; C2-O5-C6-C7 -158°; O5 on C6 equatorial | 2.11 |
| 5 | F1-C2-O5-C6 168°; C2-O5-C6-C7 -167° | 3.93 |